## Conformers (computed, gas phase, atoms numbered as in the SMILES, hydrogens last, machine-learned potential, ±0.1 kcal/mol)

### CC(=O)/C=C/C=N\c1cccs1

| conformer | shape | energy above the lowest (kcal/mol) |
| --- | --- | --- |
| 1 | C1-C2-C4-C5 178°; C4-C5-C6-N7 172°; C6-N7-C8-C9 167° | 0.00 |
| 2 | C1-C2-C4-C5 0°; C4-C5-C6-N7 180°; C6-N7-C8-C9 90° | 0.45 |
| 3 | C1-C2-C4-C5 -178°; C4-C5-C6-N7 -33°; C6-N7-C8-C9 -65° | 4.16 |
| 4 | C1-C2-C4-C5 -1°; C4-C5-C6-N7 -40°; C6-N7-C8-C9 138° | 4.51 |
| 5 | C1-C2-C4-C5 -2°; C4-C5-C6-N7 -39°; C6-N7-C8-C9 -57° | 4.75 |

### CC(=O)/C=C\C=N/c1cccs1

| conformer | shape | energy above the lowest (kcal/mol) |
| --- | --- | --- |
| 1 | C1-C2-C4-C5 -166°; C4-C5-C6-N7 -165°; C6-N7-C8-C9 43° | 0.00 |
| 2 | C1-C2-C4-C5 3°; C4-C5-C6-N7 -160°; C6-N7-C8-C9 40° | 1.83 |
| 3 | C1-C2-C4-C5 7°; C4-C5-C6-N7 -153°; C6-N7-C8-C9 -166° | 1.85 |

### CC(=O)/C=C\C=N\c1cccs1

| conformer | shape | energy above the lowest (kcal/mol) |
| --- | --- | --- |
| 1 | C1-C2-C4-C5 -176°; C4-C5-C6-N7 -179°; C6-N7-C8-C9 -16° | 0.00 |
| 2 | C1-C2-C4-C5 -4°; C4-C5-C6-N7 -180°; C6-N7-C8-C9 -27° | 2.75 |
| 3 | C1-C2-C4-C5 66°; C4-C5-C6-N7 16°; C6-N7-C8-C9 -170° | 3.42 |
| 4 | C1-C2-C4-C5 70°; C4-C5-C6-N7 13°; C6-N7-C8-C9 -12° | 5.45 |